Geometry, calculated (gas phase, Å, at the energy minimum):

**c1cc2c(cn1)[C@@H](CC[C@H]1C[C@@H]3CCNC[C@@H]3OCS1)CCO2, C18H26N2O2S**

Rotational constants (GHz): 0.385, 0.129, 0.121

49
c1cc2c(cn1)[C@@H](CC[C@H]1C[C@@H]3CCNC[C@@H]3OCS1)CCO2 C18H26N2O2S
C -3.2675 -3.7687 1.3092
C -2.0627 -3.9763 1.9536
C -0.8829 -3.7721 1.2411
C -0.9492 -3.3351 -0.0833
C -2.2290 -3.1795 -0.6193
N -3.3730 -3.3851 0.0301
C 0.3036 -3.0315 -0.8779
C 0.1888 -1.7695 -1.7425
C -0.2309 -0.5156 -0.9849
C -0.2374 0.7320 -1.8636
C -0.8845 1.9295 -1.1746
C -0.2658 2.4021 0.1479
C -0.7871 3.7941 0.5016
C -0.2284 4.2724 1.8380
N 1.2280 4.2380 1.9004
C 1.7344 2.9154 1.5701
C 1.2647 2.3737 0.2252
O 1.9217 3.1663 -0.7570
C 1.6797 2.8309 -2.1059
S 1.4654 1.0821 -2.4810
C 1.4948 -2.9601 0.0751
C 1.4346 -4.1042 1.0597
O 0.2792 -4.0044 1.8952
H -4.1986 -3.9251 1.8379
H -2.0190 -4.3010 2.9825
H -2.3303 -2.8566 -1.6493
H 0.4837 -3.8712 -1.5573
H -0.5174 -1.9427 -2.5580
H 1.1623 -1.6026 -2.2115
H -1.2414 -0.6476 -0.5874
H 0.4248 -0.3536 -0.1288
H -0.8255 0.5124 -2.7574
H -1.9245 1.6543 -0.9756
H -0.9369 2.7648 -1.8733
H -0.5919 1.7104 0.9344
H -1.8799 3.7859 0.5263
H -0.4862 4.4945 -0.2835
H -0.5625 5.2868 2.0541
H -0.6067 3.6311 2.6397
H 1.6049 4.9007 1.2333
H 2.8231 2.9410 1.5754
H 1.4117 2.2231 2.3524
H 1.6170 1.3438 0.1232
H 2.5670 3.1217 -2.6657
H 0.8294 3.3899 -2.4948
H 1.4883 -2.0230 0.6343
H 2.4292 -3.0024 -0.4859
H 1.4034 -5.0642 0.5358
H 2.2795 -4.1046 1.7424

**c1cc2c(cn1)[C@@H]1CCC[C@@H]1C2, C11H13N**

Rotational constants (GHz): 2.058, 0.763, 0.635

25
c1cc2c(cn1)[C@@H]1CCC[C@@H]1C2 C11H13N
C -2.3617 -2.3452 0.8321
C -2.4685 -1.1642 0.1056
C -1.2921 -0.5516 -0.3044
C -0.0786 -1.1373 0.0256
C -0.0795 -2.3189 0.7574
N -1.2006 -2.9245 1.1589
C 1.0949 -0.3381 -0.4682
C 1.9183 0.2984 0.6708
C 1.2668 1.6637 0.8780
C 1.0040 2.1168 -0.5563
C 0.4432 0.8618 -1.2393
C -1.0923 0.7191 -1.0781
H -3.2532 -2.8560 1.1726
H -3.4408 -0.7493 -0.1220
H 0.8496 -2.8043 1.0340
H 1.7299 -0.9447 -1.1141
H 1.9276 -0.3220 1.5661
H 2.9518 0.4364 0.3479
H 1.8883 2.3553 1.4440
H 0.3213 1.5477 1.4143
H 0.3278 2.9680 -0.6326
H 1.9508 2.4027 -1.0197
H 0.7061 0.8384 -2.2949
H -1.5130 1.5691 -0.5354
H -1.6002 0.6786 -2.0423

**c1cc2c(cn1)[C@@H]1CCCC[C@@H]1N2, C11H14N2**

Rotational constants (GHz): 1.975, 0.575, 0.496

27
c1cc2c(cn1)[C@@H]1CCCC[C@@H]1N2 C11H14N2
C -3.2304 -1.8189 0.9459
C -2.7723 -0.5245 1.1895
C -1.6292 -0.1344 0.5101
C -1.0022 -1.0346 -0.3576
C -1.5387 -2.2950 -0.5124
N -2.6530 -2.6963 0.1228
C 0.2578 -0.3837 -0.8690
C 1.4563 -0.8249 -0.0157
C 2.6314 0.1376 -0.1221
C 2.2007 1.5250 0.3371
C 1.0870 2.0524 -0.5574
C -0.0964 1.1059 -0.6646
N -0.9206 1.0593 0.5586
H -4.1256 -2.1660 1.4466
H -3.2965 0.1289 1.8726
H -1.0794 -3.0207 -1.1734
H 0.4565 -0.5836 -1.9223
H 1.1386 -0.8741 1.0289
H 1.7403 -1.8370 -0.3079
H 3.4640 -0.2244 0.4821
H 2.9843 0.1870 -1.1572
H 3.0421 2.2186 0.3211
H 1.8478 1.4661 1.3693
H 1.4829 2.2037 -1.5655
H 0.7363 3.0282 -0.2130
H -0.7270 1.4156 -1.5083
H -1.4549 1.8897 0.7617

**c1cc2c(cn1)[C@@H]1CCCC[C@H]1N2, C11H14N2**

Rotational constants (GHz): 2.014, 0.555, 0.447

27
c1cc2c(cn1)[C@@H]1CCCC[C@H]1N2 C11H14N2
C -0.7479 0.6019 3.8828
C 0.2376 -0.2044 3.3125
C 0.3087 -0.2156 1.9312
C -0.5712 0.5827 1.1891
C -1.5119 1.3388 1.8586
N -1.6174 1.3468 3.1974
C -0.1434 0.5033 -0.2523
C -1.1033 0.5711 -1.4224
C -0.2811 0.3873 -2.7044
C 0.5825 -0.8796 -2.6914
C 1.4730 -0.9948 -1.4462
C 0.5719 -0.8476 -0.2454
N 1.1473 -0.9925 1.1031
H -0.8514 0.6342 4.9601
H 0.8921 -0.8043 3.9281
H -2.2108 1.9694 1.3222
H 0.6170 1.2850 -0.3998
H -1.8528 -0.2197 -1.3315
H -1.6361 1.5226 -1.4509
H -0.9393 0.3669 -3.5737
H 0.3694 1.2585 -2.8242
H 1.1950 -0.9113 -3.5930
H -0.0711 -1.7555 -2.7259
H 2.2292 -0.2039 -1.4440
H 1.9921 -1.9544 -1.4405
H -0.2079 -1.6174 -0.3153
H 2.1297 -0.7678 1.1755